# Isomers (computed, isolated molecules, 298.15 K)

## C4H7NO3 (±0.8 kJ/mol)

{"isomer": "COC(=O)C/N=C\\O", "enthalpy_above_the_lowest_of_these_kj_per_mol": 0}
{"isomer": "COC(=O)C/N=C/O", "enthalpy_above_the_lowest_of_these_kj_per_mol": 1}

## C10H7NO2 (±2 kJ/mol)

{"isomer": "O=C(O)c1cccc2cccnc12", "enthalpy_above_the_lowest_of_these_kj_per_mol": 0}
{"isomer": "O=C(O)c1ccc2cccnc2c1", "enthalpy_above_the_lowest_of_these_kj_per_mol": 7}
{"isomer": "N#Cc1ccc2cc(CO)oc2c1", "enthalpy_above_the_lowest_of_these_kj_per_mol": 145}
{"isomer": "N#CC(=O)CC(=O)c1ccccc1", "enthalpy_above_the_lowest_of_these_kj_per_mol": 165}
{"isomer": "COc1ccc2cc(C#N)oc2c1", "enthalpy_above_the_lowest_of_these_kj_per_mol": 190}
{"isomer": "CC#CC(=O)C(=O)c1ccncc1", "enthalpy_above_the_lowest_of_these_kj_per_mol": 315}

## C16H25N3O2S (±1.3 kJ/mol)

{"isomer": "CS(=O)(=O)c1cccc(CN[C@@H]2CNC[C@@H]3NCCC[C@@H]32)c1", "enthalpy_above_the_lowest_of_these_kj_per_mol": 0}
{"isomer": "CS(=O)(=O)c1cccc(CN[C@@H]2CNC[C@H]3NCCC[C@@H]32)c1", "enthalpy_above_the_lowest_of_these_kj_per_mol": 2}
{"isomer": "CS(=O)(=O)c1cccc(CN[C@@H]2CNC[C@H]3NCCC[C@H]32)c1", "enthalpy_above_the_lowest_of_these_kj_per_mol": 2}
{"isomer": "CS(=O)(=O)c1cccc(CN[C@@H]2CNC[C@@H]3NCCC[C@H]32)c1", "enthalpy_above_the_lowest_of_these_kj_per_mol": 13}

## C12H14N2O2 (±1.1 kJ/mol)

{"isomer": "CC(=O)N/C=C\\C(=O)Cc1ccc(N)cc1", "enthalpy_above_the_lowest_of_these_kj_per_mol": 0}
{"isomer": "CC(=O)N/C=C/C(=O)Cc1ccc(N)cc1", "enthalpy_above_the_lowest_of_these_kj_per_mol": 23}

## C6H7F3O2 (±2 kJ/mol)

{"isomer": "O=C(O)C/C=C/CC(F)(F)F", "enthalpy_above_the_lowest_of_these_kj_per_mol": 0}
{"isomer": "C=CC[C@@H](C(=O)O)C(F)(F)F", "enthalpy_above_the_lowest_of_these_kj_per_mol": 21}
{"isomer": "CC(=O)[C@@H]1CO[C@H]1C(F)(F)F", "enthalpy_above_the_lowest_of_these_kj_per_mol": 132}
{"isomer": "CO[C@@H](C=O)/C=C/C(F)(F)F", "enthalpy_above_the_lowest_of_these_kj_per_mol": 167}
{"isomer": "C=CCO/C=C/OC(F)(F)F", "enthalpy_above_the_lowest_of_these_kj_per_mol": 209}

## C7H9NO (±0.8 kJ/mol)

{"isomer": "C=CCOC/C=C/C#N", "enthalpy_above_the_lowest_of_these_kj_per_mol": 0}
{"isomer": "C=CCOC/C=C\\C#N", "enthalpy_above_the_lowest_of_these_kj_per_mol": 2}

## C7H14F2O2 (±2 kJ/mol)

{"isomer": "CC(C)(C)C(O)(O)CC(F)F", "enthalpy_above_the_lowest_of_these_kj_per_mol": 0}
{"isomer": "CC(C)[C@@H](O)[C@H](O)CC(F)F", "enthalpy_above_the_lowest_of_these_kj_per_mol": 39}
{"isomer": "CO[C@@](O)(CC(C)C)C(F)F", "enthalpy_above_the_lowest_of_these_kj_per_mol": 72}
{"isomer": "CCCC(OC)(OC)C(F)F", "enthalpy_above_the_lowest_of_these_kj_per_mol": 134}

## C18H32N2O3S (±1.4 kJ/mol)

{"isomer": "CCOC[C@@H](CO)[C@H]1CCC[C@](OCC)(N(C)c2ccns2)CC1", "enthalpy_above_the_lowest_of_these_kj_per_mol": 0}
{"isomer": "CCOC[C@@H](CO)[C@@H]1CCC[C@@](OCC)(N(C)c2ccns2)CC1", "enthalpy_above_the_lowest_of_these_kj_per_mol": 9}
{"isomer": "CCOC[C@@H](CO)[C@@H]1CCC[C@](OCC)(N(C)c2ccns2)CC1", "enthalpy_above_the_lowest_of_these_kj_per_mol": 14}
{"isomer": "CCOC[C@@H](CO)[C@H]1CCC[C@@](OCC)(N(C)c2ccns2)CC1", "enthalpy_above_the_lowest_of_these_kj_per_mol": 20}